Proton affinities, computed (gas phase, 298.15 K, ±2 kJ/mol):

CCc1cnc2c(n1)C(C)(C(C)[N+](=O)[O-])CCCC2:

ion formed: atom | proton affinity (kJ/mol)
- CCc1cnc2c([nH+]1)C(C)(C(C)[N+](=O)[O-])CCCC2: N | 944
- CCc1c[nH+]c2c(n1)C(C)(C(C)[N+](=O)[O-])CCCC2: N | 943

NC(=O)COC(=O)C(N)[N+](=O)[O-]:

- NC(=O)COC(=O)C([NH3+])[N+](=O)[O-]: N | 874
- NC(=[OH+])COC(=O)C(N)[N+](=O)[O-]: O | 872

CC(C)c1cc(C=O)ccn1:

- CC(C)c1cc(C=O)cc[nH+]1: N | 930
- CC(C)c1cc(C=[OH+])ccn1: O | 802

C=C(C)CCO:

- C=C(C)CC[OH2+]: O | 811

ON=C(B(O)O)c1ccc2ccccc2c1:

- O[NH+]=C(B(O)O)c1ccc2ccccc2c1: N | 909
- OB(O)C(=N[OH2+])c1ccc2ccccc2c1: O | 811
- ON=C(B(O)[OH2+])c1ccc2ccccc2c1: O | 781

CC(C)N(F)C(=O)O:

- CC(C)N(F)C(O)=[OH+]: O | 827
- CC(C)N(F)C(=O)[OH2+]: O | 701

C#Cc1cc(Br)cc(S(C)(=O)=O)c1:

- C#Cc1cc(Br)cc(S(C)(=O)=[OH+])c1: O | 805